**Proton affinities, computed (isolated molecules, 298.15 K, from a machine-learned potential, ±0.5 kcal/mol)**

CN(C)C1=NOCC1

ion formed: atom | proton affinity (kcal/mol)
CN(C)C1=[NH+]OCC1: N | 227.0
CN(C)C1=N[OH+]CC1: O | 201.8

COCC1=NOCC1

COCC1=[NH+]OCC1: N | 214.8
C[OH+]CC1=NOCC1: O | 197.6
COCC1=N[OH+]CC1: O | 192.3